# Calculated enthalpies of homolysis (isolated molecules, 298.15 K, from a machine-learned potential, ±0.6 kcal/mol)

## O=C1CCC(c2ccccc2)CC1Cl

| bond | radicals formed | enthalpy of homolysis (kcal/mol) |
| --- | --- | --- |
| C-H | O=C1CCC(c2cc[c]cc2)CC1Cl + [H] | 113.0 |
| C-H | O=C1CCC(c2c[c]ccc2)CC1Cl + [H] | 112.6 |
| C-H | O=C1CCC(c2[c]cccc2)CC1Cl + [H] | 111.8 |
| C-C | O=C1CC[CH]CC1Cl + [c]1ccccc1 | 102.4 |
| C-H | O=C1C[CH]C(c2ccccc2)CC1Cl + [H] | 98.7 |
| C-H | O=C1CCC(c2ccccc2)[CH]C1Cl + [H] | 97.5 |
| C-H | O=C1[CH]CC(c2ccccc2)CC1Cl + [H] | 92.0 |
| C-H | O=C1CC[C](c2ccccc2)CC1Cl + [H] | 88.9 |
| C-H | O=C1CCC(c2ccccc2)C[C]1Cl + [H] | 88.0 |
| C-Cl | O=C1[CH]CC(c2ccccc2)CC1 + [Cl] | 75.0 |

## O=C1CCC(c2ccccc2)CC1O

| bond | radicals formed | enthalpy of homolysis (kcal/mol) |
| --- | --- | --- |
| C-H | O=C1CCC(c2cc[c]cc2)CC1O + [H] | 113.0 |
| C-H | O=C1CCC(c2c[c]ccc2)CC1O + [H] | 112.6 |
| C-H | O=C1CCC(c2[c]cccc2)CC1O + [H] | 112.0 |
| O-H | [O]C1CC(c2ccccc2)CCC1=O + [H] | 111.3 |
| C-C | O=C1CC[CH]CC1O + [c]1ccccc1 | 101.7 |
| C-H | O=C1CCC(c2ccccc2)[CH]C1O + [H] | 99.8 |
| C-H | O=C1C[CH]C(c2ccccc2)CC1O + [H] | 99.0 |
| C-H | O=C1[CH]CC(c2ccccc2)CC1O + [H] | 92.4 |
| C-O | O=C1[CH]CC(c2ccccc2)CC1 + [OH] | 89.7 |
| C-H | O=C1CC[C](c2ccccc2)CC1O + [H] | 88.4 |
| C-H | O=C1CCC(c2ccccc2)C[C]1O + [H] | 78.3 |

## O=C1CCC(c2ccccc2)CC1[N+](=O)[O-]

| bond | radicals formed | enthalpy of homolysis (kcal/mol) |
| --- | --- | --- |
| C-H | O=C1CCC(c2cc[c]cc2)CC1[N+](=O)[O-] + [H] | 113.1 |
| C-H | O=C1CCC(c2c[c]ccc2)CC1[N+](=O)[O-] + [H] | 112.8 |
| C-H | O=C1CCC(c2[c]cccc2)CC1[N+](=O)[O-] + [H] | 112.7 |
| C-C | O=C1CC[CH]CC1[N+](=O)[O-] + [c]1ccccc1 | 102.1 |
| C-H | O=C1CCC(c2ccccc2)[CH]C1[N+](=O)[O-] + [H] | 99.3 |
| C-H | O=C1C[CH]C(c2ccccc2)CC1[N+](=O)[O-] + [H] | 99.0 |
| C-H | O=C1CCC(c2ccccc2)C[C]1[N+](=O)[O-] + [H] | 94.0 |
| C-H | O=C1[CH]CC(c2ccccc2)CC1[N+](=O)[O-] + [H] | 91.3 |
| C-H | O=C1CC[C](c2ccccc2)CC1[N+](=O)[O-] + [H] | 88.6 |
| C-N | O=C1[CH]CC(c2ccccc2)CC1 + O=[N+][O-] | 50.2 |

## O=C1CCCCC1

| bond | radicals formed | enthalpy of homolysis (kcal/mol) |
| --- | --- | --- |
| C-H | O=C1CC[CH]CC1 + [H] | 99.5 |
| C-H | O=C1C[CH]CCC1 + [H] | 98.7 |
| C-H | O=C1[CH]CCCC1 + [H] | 91.5 |